Isomers, calculated (isolated molecules, 298.15 K)

C7H13NO2S (±0.2 kcal/mol)

| isomer | enthalpy above the lowest of these (kcal/mol) |
| --- | --- |
| CSCC(=O)/C=C(\O)N(C)C | 0.0 |
| CSCC(=O)/C=C(/O)N(C)C | 17.6 |

C13H23NO5S2 (±0.3 kcal/mol)

| isomer | enthalpy above the lowest of these (kcal/mol) |
| --- | --- |
| CC(=O)CS(=O)(=O)[C@@]1(C(C)C)[C@H](NC(C)=O)SCC[C@@H]1O | 0.0 |
| CC(=O)CS(=O)(=O)[C@@]1(C(C)C)[C@H](O)CCS[C@H]1NC(C)=O | 2.3 |
| CC(=O)CS(=O)(=O)[C@@]1(C(C)C)[C@@H](O)CCS[C@@H]1NC(C)=O | 2.8 |

C8H8BNO2 (±0.5 kcal/mol)

| isomer | enthalpy above the lowest of these (kcal/mol) |
| --- | --- |
| N#CCc1ccc(B(O)O)cc1 | 0.0 |
| COB(O)c1cccc(C#N)c1 | 12.0 |
| C#CCc1ncccc1B(O)O | 36.1 |

C11H19O4PS (±0.3 kcal/mol)

| isomer | enthalpy above the lowest of these (kcal/mol) |
| --- | --- |
| C[P@@](C1CCOCC1)[C@H](CS)C(=O)CC(=O)O | 0.0 |
| C[P@@](C1CCOCC1)[C@@H](CS)C(=O)CC(=O)O | 1.5 |